# Vibrations of C[S@@](=O)C[SiH2]c1ccc([N+](=O)[O-])cc1, C8H11NO3SSi, computed (gas phase, harmonic)

Vibrational wavenumbers, cm⁻¹: 25, 40, 57, 80, 99, 112, 144, 187, 228, 267, 284, 292, 315, 333, 407, 433, 477, 508, 522, 542, 633, 637, 681, 693, 706, 732, 752, 758, 794, 859, 864, 870, 881, 950, 956, 964, 991, 1008, 1038, 1079, 1092, 1118, 1124, 1136, 1151, 1210, 1304, 1334, 1346, 1386, 1413, 1422, 1457, 1473, 1523, 1580, 1632, 1643, 2229, 2295, 3044, 3051, 3114, 3150, 3158, 3174, 3204, 3232, 3232
Zero-point energy: 475.1 kJ/mol
Entropy at 298.15 K (vibrations below 60 cm^-1 counted as 60): 509.5 J/(mol K)
Rotational constants (GHz): 1.171, 0.269, 0.249